Calculated conformers of NN[C@H]1CC[C@@]2(N)CO[C@](C=O)(NO)C[C@@H]2C1 (gas phase, atoms numbered as in the SMILES, hydrogens last, machine-learned potential, ±0.1 kcal/mol)

conformer: shape | relative energy (kcal/mol)
- 1: H18-N1-N2-C3 -158°; N1-N2-C3-C4 71°; C5-C6-N7-H26 45°; O9-C10-C11-O12 128°; O9-C10-N13-O14 163°; N2 on C3 axial; N7 on C6 axial; C8 on C6 equatorial; C15 on C16 equatorial; C5 on C6 equatorial; N7 on C6 axial; C11 on C10 axial; N13 on C10 equatorial; C17 on C16 equatorial | 0.00
- 2: H18-N1-N2-C3 -156°; N1-N2-C3-C4 70°; C5-C6-N7-H26 -59°; O9-C10-C11-O12 -137°; O9-C10-N13-O14 47°; hydrogen bond N13-H···N7 2.17 Å | 2.29
- 3: H18-N1-N2-C3 -153°; N1-N2-C3-C4 -57°; C5-C6-N7-H26 45°; O9-C10-C11-O12 13°; O9-C10-N13-O14 62°; N2 on C3 axial; N7 on C6 axial; C8 on C6 equatorial; C15 on C16 equatorial; C5 on C6 equatorial; N7 on C6 axial; C11 on C10 axial; N13 on C10 equatorial; C17 on C16 equatorial | 4.01
- 4: H18-N1-N2-C3 86°; N1-N2-C3-C4 170°; C5-C6-N7-H26 50°; O9-C10-C11-O12 -7°; O9-C10-N13-O14 -66° | 4.62
- 5: H18-N1-N2-C3 -84°; N1-N2-C3-C4 170°; C5-C6-N7-H26 43°; O9-C10-C11-O12 -98°; O9-C10-N13-O14 174° | 5.20